# Reaction thermochemistry, calculated (isolated molecules, 298.15 K, machine-learned potential, ±3 kJ/mol)

reaction: type; heat of reaction (kJ/mol); Gibbs energy of reaction (kJ/mol); log10 K
- C#Cc1nccc(NCN2CCCC2)n1 + O[N+](=O)[O-] (nitric acid) → C#Cc1ncc([N+](=O)[O-])c(NCN2CCCC2)n1 + O (water): nitration of the aromatic ring with nitric acid; -121.3; -113.9; 19.9
- C#Cc1nccn1CO → C#Cc1nccn1C=O + [H][H] (hydrogen): loss of hydrogen from the alcohol; 51.2; 16.6; -2.9
- C#Cc1nccnc1N + C (methane) → C#C (acetylene) + Cc1nccnc1N: exchange of groups with methane; 24.4; 24.5; -4.3
- C#Cc1ncnc(S)n1 + ClCl (chlorine) → C#Cc1nc(S)nc(Cl)n1 + Cl (hydrogen chloride): chlorination of the aromatic ring; -123.8; -121.6; 21.3